# Geometry, computed (isolated molecules, Å, at the energy minimum)

23
C7H11N3O2
H -2.27 -3.80 -0.37
H -0.44 3.70 -0.28
H 0.63 -2.22 0.41
H -0.60 -3.56 -0.93
O 2.07 0.12 0.24
H 2.38 2.31 -3.65
C -1.41 -2.03 0.40
H -0.73 1.08 1.26
C -1.54 -3.06 -0.69
C 1.10 0.83 0.44
C 1.56 2.24 -1.54
N -0.16 -1.88 0.92
C 0.08 -0.81 1.87
O -2.36 -1.38 0.81
H -0.70 -0.83 2.61
H 1.05 -0.99 2.33
C 1.99 2.28 -2.66
H 1.56 2.88 0.45
N -0.42 2.70 -0.15
N 0.09 0.50 1.26
H -0.93 2.30 -0.93
C 0.97 2.23 -0.20
H -1.93 -2.58 -1.58
SMILES: C#C[C@@H](N)C(=O)NCNC(C)=O

20
C6H10N2O2
C -0.39 0.41 -0.84
C -0.41 2.01 0.99
H -0.48 -1.99 -1.59
H -0.77 -1.32 1.30
C -0.73 2.14 2.15
H 1.52 -0.11 -0.48
H 1.29 -2.28 -1.58
H -1.02 2.26 3.16
C -0.76 -2.35 0.94
H 1.67 2.32 -1.48
N 1.44 2.07 -0.52
H 1.72 2.84 0.07
H -0.61 2.50 -1.02
H -1.66 -2.52 0.34
O -1.53 0.16 -1.17
C -0.00 1.84 -0.40
N 0.63 -0.47 -0.80
C 0.44 -1.88 -1.02
O 0.40 -2.62 0.17
H -0.74 -3.03 1.78
SMILES: C#C[C@@H](N)C(=O)NCOC

18
C5H7N3O3
C 0.63 0.26 -0.25
N -0.73 0.34 -0.36
N -1.34 -0.20 -2.65
H -1.25 -0.27 0.25
H 2.07 -0.94 0.69
C 1.54 1.23 2.97
H -0.71 1.65 -1.95
H -2.33 1.14 -1.41
H 0.27 -1.75 2.37
N 0.11 -1.49 1.40
C 1.11 -0.50 0.99
H 0.19 -2.33 0.84
C -1.30 0.84 -1.54
C 1.35 0.45 2.07
O 1.40 0.76 -1.04
O -1.79 0.20 -3.71
O -0.95 -1.33 -2.42
H 1.71 1.92 3.75
SMILES: C#C[C@@H](N)C(=O)NC[N+](=O)[O-]

19
C6H10N2O
H -3.17 -1.03 1.32
C 1.82 -0.62 -0.63
H 1.85 1.16 1.64
C 0.94 -0.35 0.61
H 1.28 -1.01 1.41
H 1.03 1.66 0.33
H -1.14 0.84 1.29
H 1.06 1.87 -3.29
H 1.62 -1.64 -0.97
H -3.44 0.63 0.77
O -0.73 -1.82 -0.29
H 2.87 -0.55 -0.34
C -0.50 -0.78 0.31
H -3.03 -0.65 -0.39
C 1.28 1.16 -2.53
N -1.45 0.05 0.76
N 1.00 1.02 1.11
C 1.54 0.33 -1.69
C -2.85 -0.27 0.61
SMILES: C#CC[C@@H](N)C(=O)NC

31
C10H18N2O
H 3.41 1.07 1.76
H -1.29 -3.17 -2.20
C -1.12 -1.50 -0.82
O 0.47 1.79 -1.41
H -2.82 -2.67 -1.48
C 2.05 1.74 0.39
C -1.96 -0.30 -0.40
H 1.87 0.72 2.14
C 1.09 1.10 -0.62
H 0.76 -1.89 -1.80
H 2.91 2.07 -0.20
H -2.91 -0.64 0.03
N 2.53 0.77 1.37
H 1.62 -0.68 0.11
H -1.34 1.88 3.30
H -0.29 -1.83 1.16
H -0.03 -0.39 -2.32
H -2.17 0.35 -1.24
N 1.03 -0.25 -0.57
C 0.30 2.59 1.90
C -0.56 2.20 2.65
C -1.87 -2.30 -1.88
H -0.23 -3.25 0.10
C 1.37 2.98 0.99
C -0.83 -2.38 0.39
H -1.76 -2.74 0.83
H -1.45 0.30 0.36
C 0.19 -1.02 -1.46
H 0.98 3.58 0.18
H -2.09 -1.69 -2.76
H 2.11 3.57 1.53
SMILES: C#CC[C@@H](N)C(=O)NCC(C)(C)C